Bonds broken and formed, computed (gas phase, 298.15 K, bond dissociation enthalpies in kcal/mol, ±0.6 kcal/mol)

CC#CCC(C)OC(=O)C[SiH3] + OO -> CC(O)OC(=O)C[SiH3] + CC#CCO
Broken: C-C in CC#CCC(C)OC(=O)C[SiH3] 78.4, O-O in OO 50.1
Formed: C-O in CC(O)OC(=O)C[SiH3] 102.6, C-O in CC#CCO 80.6
ΔH = 128.5 - 183.2 = -54.7 kcal/mol